Reaction energies (computed, isolated molecules, 298.15 K, ±2 to 5 kJ/mol):

reaction: type | heat of reaction (kJ/mol) | Gibbs energy of reaction (kJ/mol)
CSc1cc(C=O)no1 + methane, C → formaldehyde, C=O + CSc1cc(C)no1: exchange of groups with methane | 32 | 25
CSc1cc(C=O)no1 + hydrogen cyanide, C#N → CSc1cc(C(O)C#N)no1: addition of hydrogen cyanide to the carbonyl group | -43 | 1
CSc1cc(C=O)no1 + water, O → CSc1cc(C(O)O)no1: hydration of the carbonyl group | -22 | 23
CSc1cc(C=O)no1 + chlorine, ClCl → CSc1onc(C=O)c1Cl + hydrogen chloride, Cl: chlorination of the aromatic ring | -95 | -94
CC(C)(C)C1CC(CO)OC1=O + chlorine, ClCl → CC(C)(C)C1CC(Cl)(CO)OC1=O + hydrogen chloride, Cl: chlorination of a saturated carbon | -139 | -136
CC(C)(C)C1CC(CO)OC1=O + methane, C → ethane, CC + CC(C)C1CC(CO)OC1=O: exchange of groups with methane | 19 | 12
CC(C)(C)C1CC(CO)OC1=O + methane, C → CC1CC(C(C)(C)C)C(=O)O1 + methanol, CO: exchange of groups with methane | 26 | 17
CC(C)(C)C1CC(CO)OC1=O + chlorine, ClCl → CC(C)(C)C1CC(C(O)Cl)OC1=O + hydrogen chloride, Cl: chlorination of a saturated carbon | -136 | -132
N#CCCCB(O)O + water, O → NC(=O)CCCB(O)O: addition of water to the C≡N bond | -86 | -33
N#CCCCB(O)O + chlorine, ClCl → N#CC(Cl)CCB(O)O + hydrogen chloride, Cl: chlorination of a saturated carbon | -104 | -100
N#CCCCB(O)O + methane, C → CCB(O)O + CCC#N: exchange of groups with methane | 16 | 7
N#CCCCB(O)O + methane, C → acetonitrile, CC#N + CCCB(O)O: exchange of groups with methane | 14 | 9
C=COCCOC + chlorine, ClCl → C=COCC(Cl)OC + hydrogen chloride, Cl: chlorination of a saturated carbon | -140 | -136
C=COCCOC + hydrogen chloride, Cl → COCCOCCCl: addition of hydrogen chloride to the C=C bond | -41 | 1
C=COCCOC + chlorine, ClCl → C=COC(Cl)COC + hydrogen chloride, Cl: chlorination of a saturated carbon | -130 | -127
C=COCCOC + methane, C → C=COCC + dimethyl ether, COC: exchange of groups with methane | 16 | 11
CSc1ccccc1SC + chlorine, ClCl → CSc1cccc(Cl)c1SC + hydrogen chloride, Cl: chlorination of the aromatic ring | -117 | -114
CSc1ccccc1SC + chlorine, ClCl → CSc1ccc(Cl)cc1SC + hydrogen chloride, Cl: chlorination of the aromatic ring | -123 | -122
CSc1ccccc1SC + nitric acid, O[N+](=O)[O-] → CSc1cccc([N+](=O)[O-])c1SC + water, O: nitration of the aromatic ring with nitric acid | -108 | -101
CSc1ccccc1SC + chlorine, ClCl → CSc1ccccc1SCCl + hydrogen chloride, Cl: chlorination of a saturated carbon | -116 | -112
C=CC(=O)OCN + water, O → acrylic acid, C=CC(=O)O + NCO: hydrolysis of the C(=O)-O bond | 21 | 15
C=CC(=O)OCN + hydrogen, [H][H] → CCC(=O)OCN: hydrogenation of the C=C bond | -123 | -91
C=CC(=O)OCN + hydrogen bromide, Br → CC(Br)C(=O)OCN: addition of hydrogen bromide to the C=C bond | -61 | -18
C=CC(=O)OCN + bromine, BrBr → NCOC(=O)C(Br)CBr: addition of bromine to the C=C bond | -102 | -56
Brc1ccc2ccc(Cc3ccccc3)cc2n1 + nitric acid, O[N+](=O)[O-] → O=[N+]([O-])c1cc(Br)nc2cc(Cc3ccccc3)ccc12 + water, O: nitration of the aromatic ring with nitric acid | -101 | -94
Brc1ccc2ccc(Cc3ccccc3)cc2n1 + hydrogen chloride, Cl → Clc1ccc2ccc(Cc3ccccc3)cc2n1 + hydrogen bromide, Br: exchange of bromine for chlorine | 3 | 2
Brc1ccc2ccc(Cc3ccccc3)cc2n1 + chlorine, ClCl → Clc1ccccc1Cc1ccc2ccc(Br)nc2c1 + hydrogen chloride, Cl: chlorination of the aromatic ring | -124 | -120
Brc1ccc2ccc(Cc3ccccc3)cc2n1 + nitric acid, O[N+](=O)[O-] → O=[N+]([O-])c1ccc(Cc2ccc3ccc(Br)nc3c2)cc1 + water, O: nitration of the aromatic ring with nitric acid | -128 | -121
CC(=O)c1cnnc(C(=O)O)c1 + chlorine, ClCl → CC(=O)c1cnnc(C(=O)O)c1Cl + hydrogen chloride, Cl: chlorination of the aromatic ring | -82 | -80
CC(=O)c1cnnc(C(=O)O)c1 + nitric acid, O[N+](=O)[O-] → CC(=O)c1cnnc(C(=O)O)c1[N+](=O)[O-] + water, O: nitration of the aromatic ring with nitric acid | -64 | -56
CC(=O)c1cnnc(C(=O)O)c1 + methylamine, CN → CNC(=O)c1cc(C(C)=O)cnn1 + water, O: condensation of the acid with methylamine | -46 | -44
CC(=O)c1cnnc(C(=O)O)c1 + hydrogen cyanide, C#N → CC(O)(C#N)c1cnnc(C(=O)O)c1: addition of hydrogen cyanide to the carbonyl group | -31 | 17